Bond lengths and angles of COC(=O)/C=C\C(=O)OCOc1ccccc1 (calculated, isolated molecules, atoms numbered as in the SMILES, hydrogens last):

bond	length (Å)
C1-O2	1.436
O2-C3	1.334
C3=O4	1.204
C3-C5	1.491
C5=C6	1.334
C6-C7	1.481
C7=O8	1.206
C7-O9	1.346
O9-C10	1.433
C10-O11	1.384
O11-C12	1.374
C12:C13	1.389
C13:C14	1.394
C14:C15	1.388
C15:C16	1.393
C16:C17	1.386
C17:C12	1.393

angle	value (degrees)
C1-O2-C3	114.4
O2-C3-O4	125.0
O2-C3-C5	111.9
O4-C3-C5	123.0
C3-C5-C6	126.3
C5-C6-C7	126.3
C6-C7-O8	122.7
C6-C7-O9	112.7
O8-C7-O9	124.5
C7-O9-C10	117.5
O9-C10-O11	109.5
C10-O11-C12	118.4
O11-C12-C13	124.4
O11-C12-C17	114.9